Distorted molecules: calculated positions (Å), displacements from the relaxed shape (Å), forces (kcal/mol/Å, ±0.2) and work on the way back, half of force times distance (kcal/mol); atoms in the order of the SMILES, hydrogens last

FC[C@H]1N[C@@H]1OC(F)(F)F:

atom x y z dx dy dz Fx Fy Fz work
F1 2.482 0.462 0.763 0.000 0.000 0.000 -0.4 1.3 0.6 0.0
C2 1.462 1.030 1.512 0.000 0.000 0.000 0.2 -11.1 -1.4 0.0
C3 0.165 0.917 0.768 0.000 0.000 0.000 -9.2 68.0 57.6 0.0
N4 0.126 1.106 -0.691 0.000 0.000 0.000 -10.0 78.5 -20.7 0.0
C5 -0.227 -0.061 -0.101 -0.151 0.151 0.028 144.0 -202.6 -59.0 27.0
O6 -1.392 -0.703 -0.182 0.000 0.000 0.000 -72.6 3.2 8.4 0.0
C7 -1.663 -1.470 -1.254 0.000 0.000 0.000 6.9 -2.1 -7.7 0.0
F8 -1.458 -0.838 -2.407 0.000 0.000 0.000 -0.2 0.8 2.7 0.0
F9 -2.930 -1.832 -1.186 0.000 0.000 0.000 2.4 0.4 1.7 0.0
F10 -0.909 -2.575 -1.281 0.000 0.000 0.000 -2.6 3.3 2.1 0.0
H11 1.722 2.075 1.681 0.000 0.000 0.000 -2.3 -0.7 -1.4 0.0
H12 1.412 0.506 2.464 0.000 0.000 0.000 0.2 -0.3 1.0 0.0
H13 -0.690 1.339 1.279 0.000 0.000 0.000 3.7 16.9 4.0 0.0
H14 1.067 1.164 -1.068 0.000 0.000 0.000 -6.4 -11.2 -1.7 0.0
H15 0.682 -0.969 -0.268 0.000 0.000 0.000 -53.8 55.7 13.7 0.0

Sum of the work: 27.0 kcal/mol. Energy above the relaxed shape: 30.0 kcal/mol

C=CCCC(=C=O)CC(C)=O:

atom x y z dx dy dz Fx Fy Fz work
C1 -2.447 0.086 -0.329 -0.008 0.002 -0.013 -28.5 -24.2 57.2 0.3
C2 -1.846 0.627 0.751 -0.019 0.003 0.014 23.4 23.0 -17.2 0.3
C3 -0.661 1.702 0.666 0.081 0.051 0.014 -167.2 -37.8 -86.1 8.3
C4 0.398 1.254 1.368 -0.120 0.016 -0.055 198.7 -23.9 112.2 15.2
C5 1.133 -0.027 0.870 -0.046 -0.010 -0.029 5.3 1.9 6.4 0.2
C6 1.276 -1.108 1.621 0.049 -0.020 -0.037 -23.1 107.0 -56.5 0.6
O7 1.326 -1.980 2.326 0.050 0.057 -0.008 10.7 -91.7 64.5 2.6
C8 1.834 -0.057 -0.460 0.049 0.002 0.026 -23.5 -9.6 -23.5 0.9
C9 0.791 -0.346 -1.562 0.033 0.029 0.003 -3.4 -13.7 4.3 0.2
C10 0.247 -1.777 -1.628 -0.006 0.015 -0.008 39.7 12.2 14.2 0.1
O11 0.396 0.534 -2.299 0.013 0.058 0.043 2.6 -7.9 3.9 0.1
H12 -3.273 -0.673 -0.097 -0.049 -0.025 0.096 29.3 26.3 -17.8 1.9
H13 -2.206 0.342 -1.334 -0.038 -0.024 -0.009 3.1 2.9 -11.9 0.0
H14 -2.086 0.345 1.777 0.033 0.032 0.041 -5.4 -3.5 -6.4 0.3
H15 -1.050 2.566 1.094 0.048 -0.025 0.011 -14.3 41.7 10.8 0.8
H16 -0.571 1.796 -0.412 -0.073 -0.052 -0.021 15.8 11.7 -0.5 0.9
H17 1.252 2.113 1.347 0.006 0.060 -0.033 -35.5 -41.3 1.8 1.4
H18 0.252 1.136 2.521 -0.015 0.036 0.044 -4.6 2.9 -45.7 0.9
H19 2.216 0.901 -0.724 -0.007 -0.011 -0.009 11.4 20.2 1.8 0.2
H20 2.642 -0.786 -0.542 0.068 0.025 -0.011 -2.1 -1.8 6.2 0.1
H21 1.039 -2.475 -1.881 -0.028 -0.027 0.054 7.8 2.1 -11.6 0.5
H22 -0.542 -1.861 -2.299 0.025 0.004 0.028 -29.1 -0.9 -27.7 0.8
H23 -0.046 -2.160 -0.678 0.029 -0.041 -0.044 -11.2 4.4 21.8 0.7

Sum of the work: 37.3 kcal/mol. Energy above the relaxed shape: 35.9 kcal/mol

C/N=C(/Cc1ccco1)OC:

atom x y z dx dy dz Fx Fy Fz work
C1 -0.742 3.119 -1.293 -0.097 0.067 -0.074 159.8 30.4 6.0 7.0
N2 0.374 2.372 -0.487 0.075 0.096 -0.061 -115.0 -86.1 48.6 9.9
C3 -0.189 1.289 0.158 -0.024 0.014 -0.036 12.0 81.7 -26.7 -0.9
C4 0.701 0.412 0.993 -0.050 0.004 -0.021 107.2 67.4 -163.6 0.8
C5 0.908 -0.830 0.147 -0.105 0.068 -0.198 43.1 -58.6 117.3 15.9
C6 0.818 -1.307 -1.100 -0.206 -0.015 -0.148 18.7 -381.3 506.2 36.5
C7 1.512 -2.688 -0.968 0.138 -0.006 -0.021 -70.9 -16.7 -32.2 4.5
C8 1.452 -3.246 0.251 -0.094 -0.226 -0.102 27.9 149.6 43.4 20.4
O9 1.435 -1.916 1.188 0.110 0.029 0.028 -59.1 -12.3 -98.7 4.8
O10 -1.663 0.849 0.152 -0.183 -0.092 0.059 147.7 248.9 -189.2 30.5
C11 -1.870 -0.084 0.880 0.135 0.007 -0.040 -176.2 -222.0 131.8 15.3
H12 -1.107 2.381 -1.888 -0.070 -0.082 0.162 -12.2 -32.8 -71.1 4.0
H13 -1.551 3.351 -0.767 -0.053 -0.029 -0.145 -67.9 35.5 68.1 3.7
H14 -0.107 4.047 -1.639 0.026 0.124 -0.021 -46.7 -45.0 -4.0 3.4
H15 0.443 0.228 1.901 0.107 0.009 -0.103 -47.3 -33.4 125.9 9.2
H16 1.783 1.089 1.116 0.108 0.121 -0.024 -68.4 -48.3 -14.6 6.4
H17 0.907 -0.846 -1.732 0.092 -0.181 0.070 42.3 343.2 -492.0 46.3
H18 1.537 -3.400 -1.782 0.052 -0.065 0.011 6.3 7.3 -12.9 0.1
H19 1.889 -4.001 0.827 0.078 -0.068 -0.024 6.9 -28.6 5.4 -1.2
H20 -3.111 -0.338 0.727 -0.066 -0.142 0.098 63.1 7.6 7.2 2.3
H21 -1.465 -1.071 0.637 0.022 -0.036 -0.123 12.1 3.2 9.7 0.5
H22 -1.939 0.187 1.906 0.017 0.001 -0.066 16.5 -9.4 35.2 1.0

Sum of the work: 220.5 kcal/mol. Energy above the relaxed shape: 225.3 kcal/mol

C#C/C=C(\O)Cc1ccc(C#N)cc1:

atom x y z dx dy dz Fx Fy Fz work
C1 -1.838 -1.699 -3.952 0.007 -0.015 -0.018 44.5 32.7 95.6 0.9
C2 -1.339 -1.310 -2.880 0.005 -0.018 0.025 -40.4 -28.8 -89.2 1.0
C3 -0.705 -0.960 -1.694 0.010 -0.037 -0.009 -21.8 72.4 5.3 1.5
C4 -0.005 -1.845 -1.033 -0.014 -0.015 -0.028 39.3 -8.0 60.6 1.1
O5 0.158 -3.100 -1.436 -0.016 0.003 -0.010 16.1 -18.6 16.8 0.2
C6 0.741 -1.577 0.316 0.014 0.014 0.028 -26.8 -10.3 -31.7 0.7
C7 0.551 -0.186 0.835 -0.025 0.011 0.013 29.4 -25.2 -30.6 0.7
C8 1.453 0.781 0.451 -0.022 -0.023 -0.004 24.2 34.1 -6.6 0.6
C9 1.314 2.092 0.916 -0.012 -0.009 -0.007 -6.2 -8.5 0.2 -0.1
C10 0.262 2.439 1.769 -0.001 0.030 -0.004 -1.7 -39.8 -1.8 0.6
C11 0.097 3.738 2.269 -0.010 -0.009 0.001 -1.0 67.4 20.5 0.3
N12 -0.011 4.839 2.670 0.005 0.013 0.000 2.5 -41.0 -14.0 0.3
C13 -0.621 1.432 2.172 0.023 0.015 0.022 -13.6 -4.6 -11.8 0.3
C14 -0.489 0.147 1.631 -0.008 0.022 -0.042 -55.7 -17.1 53.6 1.1
H15 -2.274 -1.970 -4.839 0.026 0.027 0.001 -16.6 -10.6 -33.1 0.4
H16 -0.813 0.094 -1.325 0.006 0.013 -0.016 4.4 -29.7 -7.4 0.1
H17 -0.321 -3.244 -2.241 -0.015 -0.034 0.017 -11.1 -1.5 -18.9 0.1
H18 1.778 -1.834 0.141 -0.003 -0.009 0.013 7.4 3.6 0.5 0.0
H19 0.363 -2.302 1.026 0.007 0.016 0.014 -3.2 -4.6 3.6 0.0
H20 2.301 0.561 -0.220 0.003 -0.005 -0.013 -14.0 -0.7 10.8 0.1
H21 1.995 2.863 0.650 -0.030 -0.011 0.013 12.5 8.0 -7.8 0.3
H22 -1.465 1.675 2.814 -0.003 0.011 0.005 6.5 -2.1 -1.6 0.0
H23 -1.217 -0.678 1.959 -0.032 -0.033 -0.003 25.2 33.0 -13.0 0.9

Sum of the work: 11.1 kcal/mol. Energy above the relaxed shape: 11.3 kcal/mol

C=C[C@H](OC/C=C/Br)[N+](=O)[O-]:

atom x y z dx dy dz Fx Fy Fz work
C1 -0.553 1.025 -2.584 0.081 -0.053 0.108 -117.3 346.9 10.5 13.4
C2 -0.827 1.511 -1.380 0.026 0.074 0.052 31.8 -93.1 23.7 2.4
C3 -0.545 0.504 -0.105 0.043 -0.027 0.166 -94.8 -10.9 -192.6 17.9
O4 -0.261 -0.701 -0.930 -0.081 0.005 -0.254 26.5 -2.5 132.0 17.8
C5 0.217 -1.614 0.149 -0.143 -0.090 -0.220 -151.0 459.0 184.8 30.2
C6 1.722 -1.016 0.771 0.033 0.003 -0.061 -98.1 -5.5 50.8 3.2
C7 1.873 -0.688 2.083 -0.010 -0.063 -0.003 6.2 -9.3 -56.8 -0.3
Br8 3.553 -0.214 2.753 0.015 -0.212 0.036 7.1 2.9 4.9 0.2
N9 -1.883 0.342 0.592 0.032 -0.092 0.068 99.3 163.8 0.9 5.9
O10 -2.289 1.352 1.140 -0.062 -0.094 0.009 3.0 28.6 10.2 1.4
O11 -2.407 -0.639 0.563 0.134 -0.033 0.073 -106.2 -196.9 -10.0 4.2
H12 -0.322 0.258 -2.926 -0.068 0.161 0.009 92.4 -290.5 -94.1 27.0
H13 -0.791 1.716 -3.724 0.042 -0.051 -0.225 13.7 -31.5 88.9 8.9
H14 -1.180 2.428 -1.129 0.055 0.014 0.041 -21.0 59.4 8.4 0.0
H15 0.045 1.030 0.505 -0.036 0.035 0.047 70.7 16.8 58.5 -0.4
H16 0.599 -2.297 -0.078 0.146 0.213 0.002 191.3 -431.5 -166.9 32.2
H17 -0.506 -1.684 1.023 -0.158 -0.093 -0.174 21.4 -4.5 -34.1 -1.5
H18 2.463 -1.039 0.049 -0.029 -0.064 -0.058 35.1 1.6 -23.8 -0.1
H19 1.100 -0.639 2.815 -0.012 0.003 -0.028 -10.2 -2.8 4.8 0.0

Sum of the work: 162.2 kcal/mol. Energy above the relaxed shape: 169.6 kcal/mol